# Reaction enthalpies from bond strengths, calculated (isolated molecules, 298.15 K, bond dissociation enthalpies in kJ/mol, machine-learned potential, ±3 kJ/mol)

CN(C)C1CC(Cl)CCC1=O + methane (C) -> trimethylamine (CN(C)C) + O=C1CCC(Cl)CC1; broken N-C in CN(C)C1CC(Cl)CCC1=O 295.5, C-H in methane (C) 438.0; formed N-C in trimethylamine (CN(C)C) 329.9, C-H in O=C1CCC(Cl)CC1 386.3; ΔH 733.5 - 716.2 = 17.3 kJ/mol

CN(C)C1CC(c2ccccc2)CCC1=O + chloromethane (CCl) -> methane (C) + CN(C)C1CC(c2ccccc2Cl)CCC1=O; broken H-C in CN(C)C1CC(c2ccccc2)CCC1=O 468.2, C-Cl in chloromethane (CCl) 349.7; formed H-C in methane (C) 438.0, C-Cl in CN(C)C1CC(c2ccccc2Cl)CCC1=O 396.8; ΔH 817.9 - 834.8 = -16.9 kJ/mol